Acidities (calculated, gas phase, 298.15 K, machine-learned potential, ±2 kJ/mol):

N#CCN=CCc1ccccc1

ion formed            atom  deprotonation enthalpy (kJ/mol)
N#C[CH-]N=CCc1ccccc1  C     1476.2

NC(=O)CC=NCC(N)=O

ion formed             atom  deprotonation enthalpy (kJ/mol)
[NH-]C(=O)CC=NCC(N)=O  N     1427.3
[NH-]C(=O)CN=CCC(N)=O  N     1433.9
NC(=O)[CH-]C=NCC(N)=O  C     1435.2
NC(=O)[CH-]N=CCC(N)=O  C     1465.7